Tautomers (computed, gas phase, 298.15 K, ±0.4 kcal/mol):

tautomer A: tautomer B; ΔH (A to B) (kcal/mol); ΔG (A to B) (kcal/mol)
Nc1cccc(O)n1: N=C1C=CCC(=O)N1; 9.1; 8.6
Nc1cccc(O)n1: Nc1cccc(=O)[nH]1; 4.8; 4.5
Nc1cccc(O)n1: N=c1cccc(O)[nH]1; 19.6; 19.4
Nc1cccc(O)n1: N=C1C=CCC(O)=N1; 20.7; 20.4
Nc1cccc(S)n1: NC1=NC(=S)CC=C1; 20.6; 19.7
Nc1cccc(S)n1: N=C1C=CCC(=S)N1; 14.0; 13.9
Nc1cccc(S)n1: Nc1cccc(=S)[nH]1; 5.6; 5.8
Nc1cccc(S)n1: N=c1cccc(S)[nH]1; 17.2; 16.4